## Vibrations of c1ccc2c(c1)CCSC2, C9H10S (computed, gas phase, harmonic)

Harmonic vibrations (cm^-1): 80, 135, 252, 271, 313, 346, 427, 440, 505, 576, 598, 699, 710, 738, 754, 786, 833, 862, 888, 925, 968, 994, 999, 1038, 1067, 1131, 1166, 1176, 1197, 1210, 1218, 1235, 1261, 1323, 1326, 1334, 1383, 1461, 1471, 1478, 1484, 1532, 1627, 1652, 3027, 3030, 3042, 3070, 3102, 3115, 3165, 3168, 3190, 3206
Zero-point energy: 104.3 kcal/mol
Entropy at 298.15 K (vibrations below 60 cm^-1 counted as 60): 374.4 J/(mol K)
Rotational constants (GHz): 2.553, 0.883, 0.682